**Calculated geometry (gas phase, Å, at the energy minimum)**

12
C3H4ClNO3
C 0.439 -0.999 0.159
H -1.590 -0.517 -0.274
C 0.923 2.167 -0.946
H 1.948 2.072 -1.282
O 1.047 -2.026 0.254
N 0.256 1.225 -0.419
O -1.475 -2.072 1.073
Cl 0.178 3.682 -1.149
C -1.002 -0.850 0.583
H -0.741 -2.695 1.022
H -1.069 -0.068 1.340
O 1.087 0.082 -0.361
SMILES: O=C(CO)O/N=C/Cl

15
C4H5NO5
N 1.388 1.401 1.822
O 0.673 0.022 -1.911
H -1.294 0.674 1.329
C -0.204 -0.746 -1.613
H -2.094 -0.459 -0.716
C -1.070 -0.631 -0.387
C 0.737 0.191 1.091
O -0.536 -1.813 -2.358
O 0.678 2.387 1.967
H -0.531 1.442 -0.040
O 2.530 1.263 2.200
H -1.058 -1.588 0.132
C -0.603 0.502 0.504
H 0.056 -1.814 -3.121
O 1.328 -0.831 1.100
SMILES: O=C(O)CCC(=O)[N+](=O)[O-]

34
C16H17Cl
C 0.274 -1.318 -0.731
C -0.313 -4.484 1.401
H 0.181 -5.178 0.721
C 1.130 4.754 -0.675
H 0.368 -4.284 2.230
H 1.086 -3.278 -0.523
H 1.251 -2.274 0.909
C 0.415 2.451 -0.405
Cl 1.131 6.563 1.331
H -0.968 -0.435 -3.766
H -2.288 -2.708 2.067
H -1.363 -3.420 -0.131
H -1.197 -4.976 1.806
H -1.700 -1.319 1.152
C 0.485 -0.038 -0.226
C 0.906 3.489 -1.201
C -0.557 -0.323 -2.773
H 0.917 0.073 0.761
C -0.684 -3.186 0.695
C -0.252 -1.448 -2.018
H 1.139 3.299 -2.240
C 0.367 3.977 1.481
C 0.857 4.988 0.666
H -0.417 -2.436 -2.429
H -0.739 -1.973 2.481
C 0.182 1.105 -0.971
H 1.518 5.551 -1.292
C -0.344 0.949 -2.254
H -0.253 1.934 1.569
C -1.398 -2.239 1.650
C 0.571 -2.538 0.095
C 0.150 2.717 0.941
H -0.605 1.822 -2.838
H 0.152 4.181 2.520
SMILES: CC(C)Cc1cccc(-c2ccc(Cl)cc2)c1

31
C13H14N2O2
H 1.861 2.528 3.081
H -0.122 1.757 -1.301
C 0.118 1.797 2.061
C 1.392 2.350 2.122
H 3.979 -1.573 -0.238
C -1.940 -0.034 -0.422
C 1.880 -1.192 0.495
H -3.280 -1.269 -2.353
H -2.124 0.504 1.644
C -1.845 0.972 0.700
C 2.940 -1.847 -0.213
H -3.288 0.223 -3.339
C -2.742 -0.359 -2.605
H 1.950 -0.314 1.114
C 1.539 2.465 -0.142
H -0.689 -1.078 1.508
C 2.367 -2.893 -0.855
N -1.459 -1.202 -0.491
C 0.750 -1.894 0.225
H 2.131 2.734 -1.008
C 0.273 1.920 -0.307
H 2.749 -3.663 -1.498
O -2.628 0.487 -1.461
O 1.033 -2.941 -0.600
N 2.109 2.682 1.047
C -0.466 1.571 0.819
H -0.404 1.540 2.974
C -0.672 -1.716 0.622
H -2.571 1.759 0.498
H -1.086 -2.686 0.899
H -1.756 -0.631 -2.976
SMILES: CO/C(Cc1ccncc1)=N/Cc1ccco1

31
C13H14N2O2
C 0.188 1.566 0.304
C 3.186 -0.645 0.711
C 0.878 -1.218 0.704
H 1.851 0.641 -1.646
H -2.249 0.166 -2.090
C -3.346 -1.372 -0.853
C 1.282 1.549 -1.835
H 0.518 -3.325 0.517
C -2.685 -0.138 -1.155
H -3.532 -2.199 -1.515
N 2.539 -2.951 0.517
H 1.400 1.461 1.995
C 1.268 -2.547 0.577
C 3.472 -1.999 0.587
H 4.500 -2.336 0.538
C -3.704 -1.293 0.451
H -2.790 2.411 1.060
H 0.951 1.558 -2.868
H -2.029 2.523 -0.537
O 0.093 1.591 -1.052
C 1.858 -0.233 0.774
C -2.120 1.914 0.362
H -0.173 -0.964 0.746
H 3.992 0.075 0.756
N -0.833 1.731 1.038
H 1.904 2.425 -1.651
H -4.224 -1.957 1.116
C 1.507 1.229 0.938
O -3.319 -0.102 0.982
C -2.698 0.595 -0.012
H 2.315 1.844 0.540
SMILES: CO/C(Cc1ccncc1)=N\Cc1ccco1

37
C13H14N8OS
C -1.170 0.032 2.115
N 0.966 -1.282 2.122
H -1.097 -2.401 3.160
H -0.725 -2.750 -3.205
H 0.348 1.731 -3.173
C 3.472 0.373 -1.508
C -1.139 -1.922 -2.651
C 1.350 1.091 -1.450
S -2.527 -2.039 -1.676
C -1.406 0.071 -1.852
H 1.323 3.713 -2.054
H -2.746 -0.899 4.110
H -0.359 -1.158 0.467
N -2.451 -0.452 -1.240
N 3.360 -0.272 -0.349
H -2.996 -0.850 1.320
C -2.381 -0.916 2.214
C 3.266 -1.050 2.261
C 2.016 -0.846 1.548
N 2.511 1.068 -2.108
H 4.431 0.324 -2.006
N -0.627 -0.719 -2.658
H -0.807 0.294 3.110
H 0.245 3.482 -0.671
N 4.249 -1.191 2.855
C -1.407 -2.109 2.155
C 0.223 1.862 -2.099
C -0.353 -1.157 1.555
C 2.165 -0.156 0.228
H -0.426 3.908 -2.257
N 1.128 0.520 -0.266
H -1.508 1.830 -0.912
C 0.349 3.339 -1.748
H -1.693 -2.988 1.583
H -1.238 0.923 1.496
N -1.090 1.394 -1.717
O -3.257 -0.797 3.304
SMILES: C[C@H](Nc1ncsn1)c1ncnc(/C(C#N)=N\[C@@H]2C[C@H](O)C2)n1